## Geometry (computed, gas phase, Å, at the energy minimum)

21
C7H11NO2
H -0.6761 -0.3276 2.4169
H -2.9472 1.6524 1.8199
H -2.7463 -0.3291 0.1837
C -1.6677 -0.0810 2.0372
H -2.3843 -0.6551 2.6289
C 0.4156 -0.3665 -0.2279
H 2.6373 -1.4302 -4.8069
H -1.8713 1.7264 3.2140
O -0.8410 0.1176 -0.2514
H -1.5923 -1.6360 0.5385
N 1.2299 0.4304 -0.9765
H 0.7676 1.0839 -1.5839
C -1.7721 -0.5659 0.6068
O 0.7719 -1.3437 0.3876
C -1.9454 1.4085 2.1755
H -1.2344 1.9918 1.5930
C 2.5495 -0.0359 -1.3458
H 3.2598 0.7859 -1.2709
C 2.5973 -0.5992 -2.6991
H 2.8312 -0.7928 -0.6172
C 2.6180 -1.0340 -3.8224

Structure: C#CCNC(=O)OCCC